Bonds broken and formed, computed (gas phase, 298.15 K, bond dissociation enthalpies in kcal/mol, from a machine-learned potential, ±0.4 kcal/mol)

N#CCC1CC1 + Cl -> N#CCC1(Cl)CC1 + [H][H]; broken C-H in N#CCC1CC1 107.4, Cl-H in Cl 103.0; formed C-Cl in N#CCC1(Cl)CC1 90.9, H-H in [H][H] 104.1; ΔH 210.4 - 195.0 = 15.4 kcal/mol